## Computed electron affinities of radicals (isolated molecules, 298.15 K, ±2 kJ/mol)

radical: anion; electron affinity (kJ/mol)
- O=C[CH]C(=O)Nc1cccc(Cl)c1: O=C[CH-]C(=O)Nc1cccc(Cl)c1; 324
- O=CCC(=O)[N]c1cccc(Cl)c1: O=CCC(=O)[N-]c1cccc(Cl)c1; 322
- CN(C)c1cscc1[S]: CN(C)c1cscc1[S-]; 219
- CCC1[CH]C(=O)N(C(C)(C)C)CC1: CCC1[CH-]C(=O)N(C(C)(C)C)CC1; 132
- CC(C)(C)C1CCC[C](C#N)N1: CC(C)(C)C1CCC[C-](C#N)N1; 90
- CC(C)(C)C1CCCC(C#N)[N]1: CC(C)(C)C1CCCC(C#N)[N-]1; 161
- O=C[C]1CC(C(F)(F)F)OC1=O: O=C[C-]1CC(C(F)(F)F)OC1=O; 316
- [CH2]S(=O)COC(=O)OCc1ccc(C#N)cc1: [CH2-]S(=O)COC(=O)OCc1ccc(C#N)cc1; 242
- CS(=O)[CH]OC(=O)OCc1ccc(C#N)cc1: CS(=O)[CH-]OC(=O)OCc1ccc(C#N)cc1; 228
- [C]#CC1CC(C(=O)OC)CCC1=O: [C-]#CC1CC(C(=O)OC)CCC1=O; 335
- C#C[C]1CC(C(=O)OC)CCC1=O: C#C[C-]1CC(C(=O)OC)CCC1=O; 205
- C#CC1C[C](C(=O)OC)CCC1=O: C#CC1C[C-](C(=O)OC)CCC1=O; 192
- C#CC1CC(C(=O)OC)C[CH]C1=O: C#CC1CC(C(=O)OC)C[CH-]C1=O; 194
- [CH2]C(=O)c1nccc(C=O)n1: [CH2-]C(=O)c1nccc(C=O)n1; 219
- [CH2]C(=O)NC1CN(Br)CCO1: [CH2-]C(=O)NC1CN(Br)CCO1; 176
- CC(=O)[N]C1CN(Br)CCO1: CC(=O)[N-]C1CN(Br)CCO1; 306